# Electron affinities of radicals, computed (isolated molecules, 298.15 K, ±2 kJ/mol)

radical,anion,electron affinity (kJ/mol)
C=CC[N]CC1CC1,C=CC[N-]CC1CC1,99
[NH]Nc1nnsn1,[NH-]Nc1nnsn1,121
CC(C)CNC(=O)N[CH]C#N,CC(C)CNC(=O)N[CH-]C#N,182
N[N]c1nnsn1,N[N-]c1nnsn1,183
C#CC(O)C(=O)O[CH]C(=O)O,C#CC(O)C(=O)O[CH-]C(=O)O,215
C#CCC(=O)SC[CH]C(=O)O,C#CCC(=O)SC[CH-]C(=O)O,220
[CH2]C(=O)Oc1ccccc1OC(C)=O,[CH2-]C(=O)Oc1ccccc1OC(C)=O,222
C#C[C](O)C(=O)OCC(=O)O,C#C[C-](O)C(=O)OCC(=O)O,225
CC(=O)[CH]OC(=O)COS(C)(=O)=O,CC(=O)[CH-]OC(=O)COS(C)(=O)=O,248
[O]CC=CC(=O)c1ccncc1,O=C(C=CC[O-])c1ccncc1,253
[CH2]C(=O)COC(=O)COS(C)(=O)=O,[CH2-]C(=O)COC(=O)COS(C)(=O)=O,264
CC(=O)COC(=O)[CH]OS(C)(=O)=O,CC(=O)COC(=O)[CH-]OS(C)(=O)=O,267
[CH2]S(=O)(=O)OCC(=O)OCC(C)=O,[CH2-]S(=O)(=O)OCC(=O)OCC(C)=O,274
COC(=O)[CH]C(=O)C=CCC1CC1,COC(=O)[CH-]C(=O)C=CCC1CC1,282
CC(C)C[N]C(=O)NCC#N,CC(C)C[N-]C(=O)NCC#N,283
C#C[CH]C(=O)SCCC(=O)O,C#C[CH-]C(=O)SCCC(=O)O,284
CC(C)CNC(=O)[N]CC#N,CC(C)CNC(=O)[N-]CC#N,296
C#CC([O])C(=O)OCC(=O)O,C#CC([O-])C(=O)OCC(=O)O,306
[C]#CCC(=O)SCCC(=O)O,[C-]#CCC(=O)SCCC(=O)O,348
C#CCC(=O)SCCC([O])=O,C#CCC(=O)SCCC(=O)[O-],363
[C]#CC(O)C(=O)OCC(=O)O,[C-]#CC(O)C(=O)OCC(=O)O,390
C#CC(O)C(=O)OCC([O])=O,C#CC(O)C(=O)OCC(=O)[O-],402